Calculated positions (Å), a relaxed molecule. Atoms in the order of the SMILES, hydrogens last

O=Cc1cc(O)n[nH]1:

atom x y z
O1 -0.819 1.491 -2.511
C2 -0.436 1.649 -1.371
C3 -0.153 0.533 -0.476
C4 0.287 0.490 0.837
C5 0.360 -0.884 1.113
O6 0.745 -1.431 2.279
N7 0.002 -1.633 0.078
N8 -0.308 -0.744 -0.881
H9 -0.279 2.652 -0.947
H10 0.517 1.314 1.485
H11 0.702 -2.386 2.177
H12 -0.617 -1.049 -1.786